# Computed conformers (gas phase, atoms numbered as in the SMILES, hydrogens last, machine-learned potential, ±0.4 kJ/mol)

## C[C@@H]1C(=O)NC(=O)[C@@H]1[S@@](C)=O

conformer: shape | energy above the lowest (kJ/mol)
1: C6-C8-S9-C10 70° | 0.0
2: C6-C8-S9-C10 68° | 1.5
3: C6-C8-S9-C10 167° | 13.3
4: C6-C8-S9-C10 -39° | 15.5
5: C6-C8-S9-C10 173° | 16.2

## C[C@@H]1C(=O)NC(=O)[C@H]1[S@@](C)=O

1: C6-C8-S9-C10 -63° | 0.0
2: C6-C8-S9-C10 48° | 1.2
3: C6-C8-S9-C10 -170° | 19.1

## C[C@@H]1C(=O)NC(=O)[C@H]1[S@](C)=O

1: C6-C8-S9-C10 -76° | 0.0
2: C6-C8-S9-C10 -174° | 4.9
3: C6-C8-S9-C10 41° | 17.0

## CC[C@@H]1C(=O)NC(=O)[C@@H]1Br

1: C1-C2-C3-C4 -174° | 0.0
2: C1-C2-C3-C4 -76° | 4.0
3: C1-C2-C3-C4 53° | 4.8
4: C1-C2-C3-C4 -67° | 7.5

## CC[C@@H]1C(=O)NC(=O)[C@H]1Br

1: C1-C2-C3-C4 -175° | 0.0
2: C1-C2-C3-C4 56° | 0.6
3: C1-C2-C3-C4 -67° | 2.2
4: C1-C2-C3-C4 -72° | 2.8

## CC[C@@H]1C(=O)NC(=O)[C@H]1C(F)F

1: C1-C2-C3-C4 -173°; C7-C9-C10-F11 -178° | 0.0
2: C1-C2-C3-C4 56°; C7-C9-C10-F11 -178° | 0.4
3: C1-C2-C3-C4 -70°; C7-C9-C10-F11 -178° | 2.8
4: C1-C2-C3-C4 58°; C7-C9-C10-F11 171° | 11.1
5: C1-C2-C3-C4 -172°; C7-C9-C10-F11 174° | 11.8